Distorted molecules: calculated positions (Å) and forces (kcal/mol/Å, ±0.2); atoms in the order of the SMILES, hydrogens last

C[S@@](=O)[C@H](c1ccccc1)C(F)F:

Energy above the relaxed shape: 33.8 kcal/mol

C1: at (1.474, -2.177, -0.150); force (-30.3, -33.2, -13.4)
S2: at (1.317, -1.501, 1.482); force (-86.5, -59.6, -8.2)
O3: at (2.265, -0.467, 1.574); force (80.0, 79.6, 12.1)
C4: at (-0.335, -0.638, 1.210); force (-14.7, 10.1, -0.7)
C5: at (-0.431, 0.276, -0.029); force (51.5, -14.6, 35.4)
C6: at (-1.273, -0.112, -1.072); force (35.4, 38.7, -5.0)
C7: at (-1.240, 0.615, -2.264); force (-2.4, 2.8, 61.3)
C8: at (-0.514, 1.785, -2.341); force (-26.2, -31.3, -36.2)
C9: at (0.312, 2.082, -1.351); force (124.7, 52.6, 94.3)
C10: at (0.535, 1.354, -0.135); force (-145.9, -56.2, -109.6)
C11: at (-0.646, 0.125, 2.509); force (-57.3, -47.8, -38.1)
F12: at (-0.635, -0.772, 3.520); force (-1.4, 11.0, 6.0)
F13: at (-1.953, 0.651, 2.415); force (36.8, -13.9, 5.9)
H14: at (1.520, -1.370, -0.884); force (-6.1, -3.2, 0.1)
H15: at (2.412, -2.716, -0.156); force (6.0, -2.3, 1.4)
H16: at (0.635, -2.957, -0.337); force (28.8, 34.0, 3.9)
H17: at (-1.070, -1.447, 1.209); force (-0.8, -0.4, -7.4)
H18: at (-1.918, -0.921, -0.915); force (-19.2, -24.2, -0.5)
H19: at (-1.989, 0.417, -2.921); force (-37.9, -16.1, -53.3)
H20: at (-0.571, 2.365, -3.226); force (0.8, 13.1, -12.0)
H21: at (1.073, 2.912, -1.405); force (-28.6, -11.0, -12.1)
H22: at (1.143, 1.499, 0.642); force (60.3, 26.2, 55.2)
H23: at (0.015, 0.894, 2.654); force (33.0, 45.8, 21.0)

Bond to hydrogen, length, relaxed length, force on H away from its neighbour:
C1–H14 1.092 1.088 -2.7
C1–H15 1.082 1.087 6.3
C1–H16 1.161 1.089 -44.3
C4–H17 1.093 1.093 0.8
C6–H18 1.046 1.082 30.5
C7–H19 1.016 1.081 65.6
C8–H20 1.060 1.080 17.1
C9–H21 1.127 1.082 -26.8
C10–H22 0.997 1.079 83.6
C11–H23 1.024 1.088 58.6

C=C=CCO:

Energy above the relaxed shape: 11.8 kcal/mol

C1: at (-1.844, -1.242, 0.514); force (1.0, 0.4, -0.6)
C2: at (-0.977, -0.469, -0.088); force (-1.5, -1.0, 0.5)
C3: at (-0.106, 0.317, -0.665); force (0.4, -1.5, 5.3)
C4: at (1.012, 0.985, 0.084); force (-1.0, -17.0, 71.2)
O5: at (2.284, 0.586, -0.402); force (-5.9, 1.7, 4.3)
H6: at (-1.665, -2.304, 0.617); force (-0.1, 0.3, -0.2)
H7: at (-2.761, -0.838, 0.918); force (0.0, 0.0, 0.1)
H8: at (-0.162, 0.492, -1.733); force (0.8, 0.5, 0.2)
H9: at (0.893, 0.741, 1.366); force (6.4, 17.0, -85.6)
H10: at (0.972, 2.062, -0.065); force (0.4, -0.6, 4.8)
H11: at (2.336, -0.369, -0.331); force (-0.4, 0.2, -0.1)

Bond to hydrogen, length, relaxed length, force on H away from its neighbour:
C1–H6 1.082 1.082 -0.3
C1–H7 1.080 1.080 0.0
C3–H8 1.084 1.084 -0.2
C4–H9 1.310 1.092 -87.5
C4–H10 1.088 1.088 -1.3
O5–H11 0.959 0.959 -0.2

CP(C)[C@@H]1CC[C@@H]1c1ccc(C(F)(F)F)cc1:

Energy above the relaxed shape: 178.9 kcal/mol

C1: at (-0.851, 0.501, 3.638); force (-167.6, -106.7, 44.7)
P2: at (-0.033, 0.457, 2.200); force (60.2, -113.7, -76.5)
C3: at (-0.751, 1.732, 1.311); force (40.3, 97.3, -64.7)
C4: at (-1.086, -1.062, 1.565); force (-37.7, 111.8, -114.1)
C5: at (-0.878, -2.395, 1.957); force (113.3, -32.0, 106.7)
C6: at (0.029, -2.655, 0.736); force (114.1, 6.5, 73.6)
C7: at (-0.624, -1.583, -0.006); force (-4.0, 61.3, 17.4)
C8: at (0.069, -0.601, -0.967); force (3.7, -61.4, 73.4)
C9: at (-0.634, -0.149, -2.014); force (-176.0, -12.1, -33.9)
C10: at (-0.183, 0.584, -3.001); force (239.7, -37.1, 151.4)
C11: at (1.348, 0.915, -2.699); force (-114.2, 101.1, -179.0)
C12: at (1.962, 2.035, -3.815); force (-172.2, -4.1, 176.0)
F13: at (1.774, 3.391, -3.183); force (26.6, -62.8, -39.8)
F14: at (1.327, 2.048, -4.903); force (-35.0, 15.2, -63.7)
F15: at (3.092, 1.666, -3.951); force (184.7, -3.3, -34.6)
C16: at (2.118, 0.481, -1.755); force (-28.7, -13.6, 58.8)
C17: at (1.358, -0.230, -0.786); force (47.6, -26.6, -18.6)
H18: at (-0.520, 1.259, 4.092); force (66.0, 130.7, 102.0)
H19: at (-0.883, -0.402, 4.310); force (17.5, 19.1, -19.1)
H20: at (-1.992, 0.767, 3.627); force (35.6, -12.3, -15.4)
H21: at (-0.298, 2.738, 1.748); force (-29.4, -42.6, -14.1)
H22: at (-0.350, 1.808, 0.200); force (-20.4, -10.8, 50.2)
H23: at (-1.814, 1.724, 1.312); force (-23.0, 6.5, 0.4)
H24: at (-2.139, -0.696, 1.445); force (15.2, -1.8, 15.7)
H25: at (-0.369, -2.323, 3.139); force (-23.7, -24.4, -71.1)
H26: at (-1.630, -3.075, 2.006); force (-62.2, -34.2, 4.9)
H27: at (1.092, -2.222, 1.122); force (-47.0, -26.8, -23.6)
H28: at (0.226, -3.648, 0.358); force (-6.3, -4.9, -6.8)
H29: at (-1.468, -2.050, -0.439); force (-29.8, 5.5, -19.0)
H30: at (-1.877, -0.320, -2.095); force (77.6, -1.3, 13.3)
H31: at (-0.654, 1.045, -3.652); force (-96.1, 90.7, -142.3)
H32: at (3.108, 0.826, -1.646); force (22.0, -1.3, 6.9)
H33: at (1.972, -0.786, -0.150); force (9.2, -12.0, 40.7)

Bond to hydrogen, length, relaxed length, force on H away from its neighbour:
C1–H18 0.944 1.090 177.2
C1–H19 1.126 1.089 -27.2
C1–H20 1.172 1.091 -37.3
C3–H21 1.187 1.090 -52.5
C3–H22 1.184 1.089 -54.7
C3–H23 1.063 1.092 23.0
C4–H24 1.121 1.093 -16.5
C5–H25 1.289 1.087 -75.9
C5–H26 1.015 1.088 69.2
C6–H27 1.211 1.089 -58.4
C6–H28 1.081 1.087 5.7
C7–H29 1.057 1.093 29.1
C9–H30 1.257 1.082 -77.4
C10–H31 0.926 1.080 194.0
C16–H32 1.054 1.081 21.0
C17–H33 1.044 1.079 36.6